Calculated bond lengths and angles (isolated molecules, atoms numbered as in the SMILES, hydrogens last)

CSc1nncc(C(=O)O[C@H]2CC[C@@H]2CC(C)C)n1

bond: length (Å)
C1-S2: 1.798
S2-C3: 1.742
C3:N4: 1.334
N4:N5: 1.335
N5:C6: 1.324
C6:C7: 1.400
C7-C8: 1.503
C8=O9: 1.207
C8-O10: 1.324
O10-C11: 1.435
C11-C12: 1.525
C12-C13: 1.547
C13-C14: 1.550
C14-C15: 1.513
C15-C16: 1.528
C16-C17: 1.524
C16-C18: 1.523
C7:N19: 1.316
N19:C3: 1.346
C14-C11: 1.537

angle: value (degrees)
C1-S2-C3: 100.8
S2-C3-N4: 119.3
S2-C3-N19: 114.2
N4-C3-N19: 126.5
C3-N4-N5: 118.2
N4-N5-C6: 118.6
N5-C6-C7: 121.1
C6-C7-C8: 118.7
C6-C7-N19: 121.2
C8-C7-N19: 120.0
C7-C8-O9: 121.6
C7-C8-O10: 112.7
O9-C8-O10: 125.8
C8-O10-C11: 115.5

C#Cc1c[nH]c(C=C)n1

bond: length (Å)
C1#C2: 1.206
C2-C3: 1.421
C3:C4: 1.373
C4:N5: 1.368
N5:C6: 1.365
C6-C7: 1.451
C7=C8: 1.336
C6:N9: 1.317
N9:C3: 1.378

angle: value (degrees)
C1-C2-C3: 179.3
C2-C3-C4: 127.1
C2-C3-N9: 122.7
C4-C3-N9: 110.2
C3-C4-N5: 105.4
C4-N5-C6: 107.7
N5-C6-C7: 124.7
N5-C6-N9: 111.1
C7-C6-N9: 124.2
C6-C7-C8: 125.5
C6-N9-C3: 105.6

C/C=C/Cc1ccccc1

bond: length (Å)
C1-C2: 1.495
C2=C3: 1.333
C3-C4: 1.500
C4-C5: 1.511
C5:C6: 1.392
C6:C7: 1.392
C7:C8: 1.389
C8:C9: 1.392
C9:C10: 1.389
C10:C5: 1.396

angle: value (degrees)
C1-C2-C3: 124.6
C2-C3-C4: 124.5
C3-C4-C5: 112.2
C4-C5-C6: 121.3
C4-C5-C10: 120.1
C6-C5-C10: 118.6
C5-C6-C7: 120.8
C6-C7-C8: 120.1
C7-C8-C9: 119.6
C8-C9-C10: 120.2
C9-C10-C5: 120.8

C/C=C\Cc1ccccc1

bond: length (Å)
C1-C2: 1.496
C2=C3: 1.336
C3-C4: 1.500
C4-C5: 1.512
C5:C6: 1.393
C6:C7: 1.392
C7:C8: 1.389
C8:C9: 1.392
C9:C10: 1.389
C10:C5: 1.396

angle: value (degrees)
C1-C2-C3: 127.5
C2-C3-C4: 127.1
C3-C4-C5: 112.6
C4-C5-C6: 120.9
C4-C5-C10: 120.4
C6-C5-C10: 118.6
C5-C6-C7: 120.9
C6-C7-C8: 120.1
C7-C8-C9: 119.6
C8-C9-C10: 120.2
C9-C10-C5: 120.7

O=C(CCCO)O/N=C\CF

bond: length (Å)
O1=C2: 1.194
C2-C3: 1.507
C3-C4: 1.521
C4-C5: 1.521
C5-O6: 1.417
C2-O7: 1.370
O7-N8: 1.420
N8=C9: 1.273
C9-C10: 1.495
C10-F11: 1.381

angle: value (degrees)
O1-C2-C3: 126.6
O1-C2-O7: 124.5
C3-C2-O7: 108.9
C2-C3-C4: 112.2
C3-C4-C5: 112.3
C4-C5-O6: 113.0
C2-O7-N8: 112.6
O7-N8-C9: 107.9
N8-C9-C10: 126.0
C9-C10-F11: 108.8

COCC(=O)NCCl

bond: length (Å)
C1-O2: 1.412
O2-C3: 1.407
C3-C4: 1.513
C4=O5: 1.213
C4-N6: 1.362
N6-C7: 1.414
C7-Cl8: 1.806

angle: value (degrees)
C1-O2-C3: 111.7
O2-C3-C4: 110.9
C3-C4-O5: 120.9
C3-C4-N6: 115.1
O5-C4-N6: 124.0
C4-N6-C7: 120.7
N6-C7-Cl8: 112.6